**Computed vibrations (isolated molecules, harmonic)**

O/N=C/[C@@H]1[C@@H](S[C@@]2(Cl)CCCCS2)CN[C@]2(NO)CCCCC[C@H]12, C16H28ClN3O2S2

Harmonic vibrations (cm^-1): 26, 30, 38, 47, 51, 71, 87, 114, 118, 141, 155, 173, 184, 188, 207, 216, 228, 254, 270, 274, 293, 305, 312, 326, 333, 347, 361, 370, 380, 388, 391, 406, 418, 463, 490, 499, 508, 533, 543, 547, 596, 624, 649, 687, 700, 714, 731, 772, 806, 820, 832, 845, 859, 879, 887, 900, 914, 918, 952, 958, 964, 975, 979, 989, 991, 1024, 1040, 1049, 1065, 1070, 1077, 1103, 1109, 1117, 1125, 1131, 1148, 1162, 1175, 1194, 1198, 1203, 1230, 1234, 1248, 1255, 1265, 1277, 1279, 1286, 1296, 1306, 1310, 1322, 1331, 1332, 1360, 1363, 1371, 1372, 1378, 1381, 1385, 1393, 1397, 1403, 1405, 1413, 1446, 1469, 1470, 1474, 1487, 1489, 1491, 1496, 1499, 1504, 1513, 1521, 1522, 1697, 3004, 3009, 3031, 3032, 3034, 3041, 3044, 3047, 3048, 3049, 3051, 3068, 3070, 3073, 3078, 3084, 3090, 3094, 3094, 3099, 3109, 3112, 3116, 3120, 3451, 3526, 3824, 3845
Zero-point energy: 12.084 eV
Entropy at 298.15 K (vibrations below 60 cm^-1 counted as 60): 691.8 J/(mol K)
Rotational constants (GHz): 0.322, 0.114, 0.109

O/N=C/[C@@H]1[C@@H](S[C@]2(Cl)CCCCS2)CN[C@]2(NO)CCCCC[C@@H]12, C16H28ClN3O2S2

Harmonic vibrations (cm^-1): 18, 27, 39, 49, 61, 92, 104, 113, 126, 131, 152, 160, 172, 184, 197, 207, 227, 271, 284, 285, 292, 308, 311, 315, 332, 335, 348, 365, 369, 396, 397, 400, 427, 450, 458, 483, 487, 528, 531, 552, 602, 631, 683, 694, 718, 740, 754, 773, 800, 811, 826, 844, 855, 876, 884, 909, 911, 916, 948, 963, 968, 973, 977, 982, 1010, 1040, 1050, 1059, 1062, 1075, 1081, 1096, 1107, 1112, 1117, 1133, 1146, 1163, 1164, 1185, 1202, 1204, 1221, 1243, 1253, 1258, 1277, 1278, 1287, 1289, 1301, 1309, 1327, 1330, 1336, 1347, 1363, 1372, 1374, 1376, 1382, 1384, 1392, 1399, 1399, 1402, 1410, 1418, 1435, 1467, 1473, 1480, 1482, 1487, 1492, 1494, 1499, 1502, 1510, 1516, 1519, 1695, 3017, 3019, 3021, 3026, 3033, 3038, 3038, 3043, 3045, 3047, 3049, 3056, 3059, 3067, 3069, 3079, 3084, 3085, 3091, 3092, 3095, 3098, 3109, 3128, 3470, 3529, 3833, 3843
Zero-point energy: 12.087 eV
Entropy at 298.15 K (vibrations below 60 cm^-1 counted as 60): 690.1 J/(mol K)
Rotational constants (GHz): 0.315, 0.129, 0.106

O/N=C/[C@@H]1[C@H]2CCC[C@@H]12, C7H11NO

Harmonic vibrations (cm^-1): 86, 122, 159, 243, 293, 303, 376, 389, 403, 567, 634, 644, 829, 853, 868, 899, 908, 950, 963, 963, 976, 1026, 1032, 1085, 1090, 1103, 1172, 1188, 1214, 1223, 1258, 1272, 1288, 1318, 1339, 1346, 1363, 1419, 1477, 1496, 1500, 1520, 1702, 3044, 3045, 3066, 3092, 3093, 3104, 3118, 3176, 3176, 3185, 3848
Zero-point energy: 4.699 eV
Entropy at 298.15 K (vibrations below 60 cm^-1 counted as 60): 376.1 J/(mol K)
Rotational constants (GHz): 4.764, 0.779, 0.749